Geometry (calculated, gas phase, Å, at the energy minimum)

13
C3H3FN2O3S
H -2.2548 -2.0279 -0.7984
H 2.3583 -0.0887 -1.2899
S 1.3781 0.9482 0.4099
C -0.1780 0.1555 0.1085
C -1.7584 -1.1582 -0.4149
F -3.4907 0.3390 0.4115
H 2.5020 -0.9513 0.1575
C -2.2781 -0.0510 0.1483
O 1.5902 0.9072 1.8121
N -0.3731 -0.9982 -0.4297
O 1.3641 2.1614 -0.3253
O -1.3007 0.8098 0.4951
N 2.4412 -0.0458 -0.2848
SMILES: NS(=O)(=O)c1ncc(F)o1